**Electron affinities of radicals, calculated (gas phase, 298.15 K, ±0.6 kcal/mol)**

radical	anion	electron affinity (kcal/mol)
[CH2]C(=O)Oc1ccc(N(C)C)nc1	[CH2-]C(=O)Oc1ccc(N(C)C)nc1	50.4
[CH2]C(=O)NCC(C(=O)NCCN)C(F)(F)F	[CH2-]C(=O)NCC(C(=O)NCCN)C(F)(F)F	53.5
CC(=O)[N]CC(C(=O)NCCN)C(F)(F)F	CC(=O)[N-]CC(C(=O)NCCN)C(F)(F)F	83.0
CC(=O)NC[C](C(=O)NCCN)C(F)(F)F	CC(=O)NC[C-](C(=O)NCCN)C(F)(F)F	60.1
CC(=O)NCC(C(=O)[N]CCN)C(F)(F)F	CC(=O)NCC(C(=O)[N-]CCN)C(F)(F)F	82.3
CN(C)[C](N)C(=O)OCCN	CN(C)[C-](N)C(=O)OCCN	24.5
CN(C)C([NH])C(=O)OCCN	CN(C)C([NH-])C(=O)OCCN	37.1
CN(C)C(N)C(=O)OCC[NH]	CN(C)C(N)C(=O)OCC[NH-]	26.7
COC[CH]C(=O)Oc1ccccc1	COC[CH-]C(=O)Oc1ccccc1	51.5